Reaction enthalpies from bond strengths (computed, gas phase, 298.15 K, bond dissociation enthalpies in kcal/mol, from a machine-learned potential, ±0.5 kcal/mol)

Nc1cocc1CO + Br -> Nc1cocc1Br + CO
Broken: C-C in Nc1cocc1CO 107.7, Br-H in Br 87.2
Formed: C-Br in Nc1cocc1Br 87.8, C-H in CO 96.0
ΔH = 194.9 - 183.8 = 11.1 kcal/mol

CC#CCC(=O)N=[N+]=[N-] + O -> CC#CCO + [N-]=[N+]=NC=O
Broken: C-C in CC#CCC(=O)N=[N+]=[N-] 76.3, O-H in O 118.6
Formed: C-O in CC#CCO 80.6, C-H in [N-]=[N+]=NC=O 94.9
ΔH = 194.9 - 175.5 = 19.4 kcal/mol

C=CCC(O)CC#N + ClCl -> C=CCl + N#CCC(O)CCl
Broken: C-C in C=CCC(O)CC#N 102.6, Cl-Cl in ClCl 57.8
Formed: C-Cl in C=CCl 94.6, C-Cl in N#CCC(O)CCl 85.7
ΔH = 160.4 - 180.3 = -19.9 kcal/mol

O=C(O)Nc1nnno1 + C -> CC(=O)O + Nc1nnno1
Broken: C-N in O=C(O)Nc1nnno1 93.3, C-H in C 104.7
Formed: C-C in CC(=O)O 93.8, N-H in Nc1nnno1 102.3
ΔH = 198.0 - 196.1 = 1.9 kcal/mol